Bond dissociation enthalpy by substituent, calculated (isolated molecules, 298.15 K, from a machine-learned potential, ±2 kJ/mol)

substituent: molecule; product; bond dissociation enthalpy (kJ/mol)
carboxymethyl: NC(CCO)CC(=O)O; N[CH]CC(=O)O + [CH2]CO; 353
methyl: CC(N)CCO; C[CH]N + [CH2]CO; 358
benzyl: NC(CCO)Cc1ccccc1; N[CH]Cc1ccccc1 + [CH2]CO; 357
cyano: N#CC(N)CCO; N#C[CH]N + [CH2]CO; 319
4-aminophenyl: Nc1ccc(C(N)CCO)cc1; N[CH]c1ccc(N)cc1 + [CH2]CO; 311
2-oxopropyl: CC(=O)CC(N)CCO; CC(=O)C[CH]N + [CH2]CO; 350
chloromethyl: NC(CCl)CCO; N[CH]CCl + [CH2]CO; 348
vinyl: C=CC(N)CCO; C=C[CH]N + [CH2]CO; 296
fluoromethyl: NC(CF)CCO; N[CH]CF + [CH2]CO; 353
hydroxymethyl: NC(CO)CCO; N[CH]CO + [CH2]CO; 358
H: NCCCO; [CH2]N + [CH2]CO; 356